# Calculated geometry (gas phase, Å, at the energy minimum)

## C[Si](C)(C)N1C=CCC1, C7H15NSi

24
C[Si](C)(C)N1C=CCC1 C7H15NSi
Si 0.65 -0.60 0.69
H -0.50 2.89 -2.55
N -0.29 0.56 -0.20
C -1.64 0.26 -0.70
C 1.12 -2.06 -0.37
H -2.33 0.07 0.12
H 1.69 -2.80 0.20
C 2.18 0.25 1.31
H -1.33 -1.68 1.73
C -0.68 2.08 -1.86
C 0.23 1.54 -1.05
H 0.12 -1.94 2.70
H 2.76 -0.43 1.94
H 1.28 1.80 -0.98
H 0.24 -2.56 -0.77
H 2.83 0.56 0.49
H 1.94 1.13 1.91
H -2.61 1.21 -2.41
H 1.73 -1.75 -1.22
H -0.71 -0.38 2.76
C -2.03 1.49 -1.54
H -1.61 -0.63 -1.35
C -0.42 -1.20 2.10
H -2.63 2.20 -0.96

Rotational constants (GHz): 2.270, 0.932, 0.841

## CC(C)CSc1ccccc1, C10H14S

25
CC(C)CSc1ccccc1 C10H14S
C -0.26 -1.34 -1.22
C -0.13 1.92 -1.18
C -1.90 -2.29 0.39
H 0.23 4.51 0.97
H -0.51 -0.71 0.80
H 0.55 -3.53 0.31
C -0.38 3.13 -0.56
H -1.09 -0.78 -1.64
C -0.52 -1.66 0.25
H 2.52 0.90 0.66
C 0.42 3.56 0.49
S 1.28 -0.43 -1.54
H -0.74 1.60 -2.02
H -0.15 -2.26 -1.79
C 0.55 -2.57 0.84
C 1.47 2.76 0.93
H 0.36 -2.77 1.89
H -1.95 -3.23 -0.16
H -2.13 -2.49 1.43
H -1.20 3.75 -0.91
H -2.68 -1.63 -0.01
H 1.54 -2.13 0.74
C 1.71 1.53 0.32
H 2.10 3.08 1.75
C 0.91 1.10 -0.74

Rotational constants (GHz): 1.601, 0.564, 0.542

## [N-]=[N+]=NC(=O)c1ncccc1CN, C7H7N5O

20
[N-]=[N+]=NC(=O)c1ncccc1CN C7H7N5O
O 2.10 -0.82 -0.60
H -0.44 -2.62 1.35
N 4.08 0.56 -2.80
C 0.05 0.42 -0.56
C -1.72 0.32 1.02
N 1.89 1.02 -2.00
H -3.53 1.28 0.36
H 1.44 -0.41 1.73
N -0.70 1.10 -1.43
C 0.42 -0.79 1.70
C -0.41 -0.01 0.70
C -2.51 1.02 0.12
H -2.53 1.92 -1.83
H -0.02 -0.63 2.69
C -1.95 1.38 -1.10
N 0.49 -2.23 1.46
N 3.05 0.73 -2.38
C 1.43 0.11 -1.02
H -2.12 0.04 1.99
H 0.99 -2.39 0.59

Rotational constants (GHz): 1.315, 0.601, 0.427

## CNN[C@@H]1C[C@@H](C(N)=O)CC[C@H]1NCc1cccnc1, C14H23N5O

43
CNN[C@@H]1C[C@@H](C(N)=O)CC[C@H]1NCc1cccnc1 C14H23N5O
H -5.44 0.10 0.97
C 2.03 -0.97 0.53
H -0.11 -3.46 2.88
H 1.87 1.49 -1.66
C -2.21 1.25 -0.70
N 2.33 0.94 -0.94
O 0.01 -0.34 2.45
H -0.76 0.19 -2.87
H 3.99 2.87 -1.55
H -3.52 0.79 2.39
H 2.60 -0.49 1.33
H -1.41 1.51 1.28
H 2.74 -1.46 -0.13
H -0.48 -3.35 0.37
N -4.49 0.45 -0.82
H 0.73 0.72 0.43
N -0.33 -2.49 3.00
H -3.35 0.86 -2.48
C 1.10 -2.03 1.10
C 0.23 -1.52 2.24
N -0.21 0.60 -2.13
C -0.96 1.65 -1.45
H 2.35 2.55 0.27
C 1.33 0.12 -0.27
H -1.22 -1.01 -0.01
C -4.51 0.44 0.52
H 4.89 1.55 -0.78
C -0.55 -1.49 -0.72
C 4.18 2.36 -0.60
C -3.35 0.85 -1.39
C 0.21 -2.61 -0.02
H -0.29 2.17 -0.77
H 1.05 -1.01 -2.04
H 0.86 -3.11 -0.74
H -1.18 -1.90 -1.51
H -0.91 -2.21 3.78
H -1.24 2.37 -2.23
C -2.27 1.24 0.69
C 0.41 -0.47 -1.33
N 2.98 1.80 0.00
H 4.62 3.06 0.10
H 1.71 -2.85 1.51
C -3.44 0.82 1.31

Rotational constants (GHz): 0.430, 0.270, 0.207